Bonds broken and formed (calculated, gas phase, 298.15 K, bond dissociation enthalpies in kJ/mol, ±3 kJ/mol):

COC(Cc1ccccc1)c1ccccc1 + O → COC(CO)c1ccccc1 + c1ccccc1; broken C-C in COC(Cc1ccccc1)c1ccccc1 440, O-H in O 496; formed C-O in COC(CO)c1ccccc1 408, C-H in c1ccccc1 471; ΔH 936 - 879 = 57 kJ/mol